## Calculated isomers of C7H11NO4 (gas phase, 298.15 K, from a machine-learned potential, ±0.2 kcal/mol)

| isomer | ΔH relative to the lowest isomer listed (kcal/mol) |
| --- | --- |
| COC(=O)[C@H]1CCC[C@@H]1[N+](=O)[O-] | 0.0 |
| COC(=O)[C@H]1CCC[C@H]1[N+](=O)[O-] | 1.0 |